**Proton affinities of N#CNC(=O)NS, computed (gas phase, 298.15 K, machine-learned potential, ±0.4 kcal/mol)**

ion formed: atom; proton affinity (kcal/mol)
[NH+]#CNC(=O)NS: N; 193.4
N#CNC(=[OH+])NS: O; 189.3
N#CNC(=O)N[SH2+]: S; 176.0